Electron affinities of radicals, calculated (isolated molecules, 298.15 K, ±2 kJ/mol)

radical: anion; electron affinity (kJ/mol)
[CH2]C(=O)C1CCC(=O)C(C(=O)O)C1: [CH2-]C(=O)C1CCC(=O)C(C(=O)O)C1; 254.2
CC(=O)[C]1CCC(=O)C(C(=O)O)C1: CC(=O)[C-]1CCC(=O)C(C(=O)O)C1; 227.2
CC(=O)C1CCC(=O)[C](C(=O)O)C1: CC(=O)C1CCC(=O)[C-](C(=O)O)C1; 297.3
CC(=O)C1CCC(=O)C(C([O])=O)C1: CC(=O)C1CCC(=O)C(C(=O)[O-])C1; 391.8
[O]B(O)C(=CC1CCC1)C1CC1: [O-]B(O)C(=CC1CCC1)C1CC1; 313.2
[C]#Cc1ccncc1C: [C-]#Cc1ccncc1C; 346.4